Computed bond dissociation enthalpies (isolated molecules, 298.15 K, from a machine-learned potential, ±0.4 kcal/mol):

CSCBr:

| bond | radicals formed | bond dissociation enthalpy (kcal/mol) |
| --- | --- | --- |
| C-H | [CH2]SCBr + hydrogen atom ([H]) | 95.2 |
| C-H | CS[CH]Br + hydrogen atom ([H]) | 93.2 |
| C-S | methyl radical ([CH3]) + [S]CBr | 75.7 |
| C-S | C[S] + [CH2]Br | 72.4 |
| C-Br | [CH2]SC + bromine atom ([Br]) | 62.6 |

CC(C)(C)CC(=O)Cl:

| bond | radicals formed | bond dissociation enthalpy (kcal/mol) |
| --- | --- | --- |
| C-H | [CH2]C(C)(C)CC(=O)Cl + hydrogen atom ([H]) | 102.4 |
| C-H | CC(C)(C)[CH]C(=O)Cl + hydrogen atom ([H]) | 93.6 |
| C-C | [CH2]C(C)(C)C + O=[C]Cl | 87.5 |
| C-C | methyl radical ([CH3]) + C[C](C)CC(=O)Cl | 86.4 |
| C-Cl | CC(C)(C)C[C]=O + chlorine atom ([Cl]) | 84.1 |
| C-C | tert-butyl radical (C[C](C)C) + [CH2]C(=O)Cl | 82.8 |

NC=CCC(N)=O:

| bond | radicals formed | bond dissociation enthalpy (kcal/mol) |
| --- | --- | --- |
| N-H | [NH]C(=O)CC=CN + hydrogen atom ([H]) | 112.6 |
| C-H | NC=[C]CC(N)=O + hydrogen atom ([H]) | 112.0 |
| C-H | N[C]=CCC(N)=O + hydrogen atom ([H]) | 107.2 |
| C-N | amino radical ([NH2]) + [CH]=CCC(N)=O | 105.0 |
| C-C | [CH]=CN + [CH2]C(N)=O | 101.3 |
| C-N | NC=CC[C]=O + amino radical ([NH2]) | 99.6 |
| N-H | [NH]C=CCC(N)=O + hydrogen atom ([H]) | 86.5 |
| C-H | NC=C[CH]C(N)=O + hydrogen atom ([H]) | 76.5 |
| C-C | [CH2]C=CN + N[C]=O | 72.4 |

CC#CC(=S)CC(=O)O:

| bond | radicals formed | bond dissociation enthalpy (kcal/mol) |
| --- | --- | --- |
| C-C | methyl radical ([CH3]) + [C]#CC(=S)CC(=O)O | 122.7 |
| C-C | [C]#CC + O=C(O)C[C]=S | 120.4 |
| O-H | CC#CC(=S)CC([O])=O + hydrogen atom ([H]) | 110.0 |
| C-O | CC#CC(=S)C[C]=O + hydroxyl radical ([OH]) | 107.9 |
| C-H | [CH2]C#CC(=S)CC(=O)O + hydrogen atom ([H]) | 86.9 |
| C-H | CC#CC(=S)[CH]C(=O)O + hydrogen atom ([H]) | 83.0 |
| C-C | [CH2]C(=S)C#CC + O=[C]O | 73.1 |
| C-C | CC#C[C]=S + [CH2]C(=O)O | 71.1 |